## Enthalpies of homolysis (computed, gas phase, 298.15 K, machine-learned potential, ±1.7 kJ/mol)

### [N-]=[N+]=CCCO

bond,radicals formed,enthalpy of homolysis (kJ/mol)
O-H,[N-]=[N+]=CCC[O] + [H],444
C-O,[CH2]CC=[N+]=[N-] + [OH],399
C-H,[N-]=[N+]=CC[CH]O + [H],397
C-H,[N-]=[N+]=[C]CCO + [H],397
C-C,[CH]=[N+]=[N-] + [CH2]CO,363
C-H,[N-]=[N+]=C[CH]CO + [H],314
C-C,[CH2]C=[N+]=[N-] + [CH2]O,289

### [N-]=[N+]=CCCl

bond,radicals formed,enthalpy of homolysis (kJ/mol)
C-H,[N-]=[N+]=[C]CCl + [H],407
C-C,[CH]=[N+]=[N-] + [CH2]Cl,356
C-H,[N-]=[N+]=C[CH]Cl + [H],323
C-Cl,[CH2]C=[N+]=[N-] + [Cl],279

### [N-]=[N+]=CCN

bond,radicals formed,enthalpy of homolysis (kJ/mol)
N-H,[N-]=[N+]=CC[NH] + [H],423
C-H,[N-]=[N+]=[C]CN + [H],400
C-C,[CH]=[N+]=[N-] + [CH2]N,331
C-N,[CH2]C=[N+]=[N-] + [NH2],284
C-H,[N-]=[N+]=C[CH]N + [H],263

### [N-]=[N+]=CCO

bond,radicals formed,enthalpy of homolysis (kJ/mol)
O-H,[N-]=[N+]=CC[O] + [H],439
C-H,[N-]=[N+]=[C]CO + [H],406
C-C,[CH]=[N+]=[N-] + [CH2]O,350
C-O,[CH2]C=[N+]=[N-] + [OH],321
C-H,[N-]=[N+]=C[CH]O + [H],274

### [N-]=[N+]=CCl

bond,radicals formed,enthalpy of homolysis (kJ/mol)
C-H,[N-]=[N+]=[C]Cl + [H],387
C-Cl,[CH]=[N+]=[N-] + [Cl],307

### [N-]=[N+]=COC(F)(F)F

bond,radicals formed,enthalpy of homolysis (kJ/mol)
C-F,[N-]=[N+]=CO[C](F)F + [F],538
C-H,[N-]=[N+]=[C]OC(F)(F)F + [H],376
C-O,[CH]=[N+]=[N-] + [O]C(F)(F)F,357
C-O,[N-]=[N+]=C[O] + F[C](F)F,214

### [N-]=[N+]=C[N+](=O)[O-]

bond,radicals formed,enthalpy of homolysis (kJ/mol)
C-H,[N-]=[N+]=[C][N+](=O)[O-] + [H],440
C-N,[CH]=[N+]=[N-] + O=[N+][O-],231

### [N-]=[N+]=Cc1ccncc1

bond,radicals formed,enthalpy of homolysis (kJ/mol)
C-H,[N-]=[N+]=Cc1[c]cncc1 + [H],475
C-H,[N-]=[N+]=Cc1c[c]ncc1 + [H],449
C-C,[CH]=[N+]=[N-] + [c]1ccncc1,437
C-H,[N-]=[N+]=[C]c1ccncc1 + [H],406